Conformers, calculated (isolated molecules, atoms numbered as in the SMILES, hydrogens last, ±0.004 eV):

**SCC[C@H]1CO1**

conformer: shape | relative energy (eV)
- 1: H7-S1-C2-C3 76°; S1-C2-C3-C4 -64°; C2-C3-C4-C5 -137° | 0.000
- 2: H7-S1-C2-C3 -67°; S1-C2-C3-C4 -65°; C2-C3-C4-C5 -141° | 0.004
- 3: H7-S1-C2-C3 -65°; S1-C2-C3-C4 -179°; C2-C3-C4-C5 -143° | 0.008
- 4: H7-S1-C2-C3 66°; S1-C2-C3-C4 -67°; C2-C3-C4-C5 100° | 0.024
- 5: H7-S1-C2-C3 -49°; S1-C2-C3-C4 74°; C2-C3-C4-C5 -152° | 0.026

14
SCC[C@H]1CO1 conformer 1, 0.000 eV
S 0.1181 -0.5459 -2.6406
C 0.9450 0.3798 -1.3146
C 0.8281 -0.2516 0.0664
C -0.5880 -0.3043 0.5536
C -0.9449 0.0464 1.9249
O -1.1805 0.9662 0.8536
H -1.1322 -0.1846 -2.3356
H 1.9890 0.4227 -1.6200
H 0.5607 1.3971 -1.3044
H 1.2376 -1.2630 0.0447
H 1.4193 0.3389 0.7699
H -1.2521 -0.9741 0.0187
H -0.1617 0.3419 2.6119
H -1.8385 -0.3696 2.3715

14
SCC[C@H]1CO1 conformer 2, 0.004 eV
S 0.1072 1.3298 2.3125
C -0.8013 1.1785 0.7485
C -0.6658 -0.1806 0.0744
C 0.7383 -0.4596 -0.3693
C 1.0144 -1.1399 -1.6310
O 1.1642 0.2793 -1.5214
H -0.6251 0.4451 2.9987
H -1.8460 1.4243 0.9226
H -0.3817 1.9517 0.1055
H -0.9994 -0.9685 0.7538
H -1.3151 -0.2017 -0.8037
H 1.4870 -0.5099 0.4126
H 0.1839 -1.4615 -2.2472
H 1.9395 -1.6870 -1.7560

14
SCC[C@H]1CO1 conformer 3, 0.008 eV
S -1.9340 -0.1844 -2.4018
C -0.9729 0.5816 -1.0705
C -0.4114 -0.4168 -0.0696
C 0.3412 0.2855 1.0214
C 1.5529 -0.2758 1.6111
O 1.6313 0.7884 0.6581
H -0.9174 -0.8561 -2.9535
H -0.1746 1.1851 -1.4968
H -1.6716 1.2601 -0.5802
H -1.2241 -1.0054 0.3594
H 0.2651 -1.1065 -0.5771
H -0.2346 0.9811 1.6248
H 1.8355 -0.0044 2.6196
H 1.9145 -1.2323 1.2550

14
SCC[C@H]1CO1 conformer 4, 0.024 eV
S 1.0928 1.5929 1.3574
C -0.5537 1.4358 0.6084
C -0.9697 0.0080 0.2857
C -0.1410 -0.6000 -0.8073
C 0.9590 -1.5187 -0.5187
O -0.2964 -2.0049 -1.0018
H 1.7923 1.1676 0.3002
H -1.2274 1.8642 1.3482
H -0.6027 2.0679 -0.2774
H -0.8980 -0.6174 1.1755
H -2.0150 0.0128 -0.0337
H -0.0969 -0.0360 -1.7354
H 1.7820 -1.6134 -1.2155
H 1.1748 -1.7588 0.5145

**SCCCCl**

- 1: H6-S1-C2-C3 80°; S1-C2-C3-C4 -58°; C2-C3-C4-Cl5 -57° | 0.000
- 2: H6-S1-C2-C3 67°; S1-C2-C3-C4 61°; C2-C3-C4-Cl5 64° | 0.010
- 3: H6-S1-C2-C3 64°; S1-C2-C3-C4 -180°; C2-C3-C4-Cl5 -64° | 0.040
- 4: H6-S1-C2-C3 66°; S1-C2-C3-C4 176°; C2-C3-C4-Cl5 65° | 0.041
- 5: H6-S1-C2-C3 65°; S1-C2-C3-C4 64°; C2-C3-C4-Cl5 179° | 0.051

12
SCCCCl conformer 1, 0.000 eV
S 0.0651 1.1063 -1.9097
C 0.9610 0.6317 -0.4040
C 0.4974 -0.6769 0.2189
C -0.9653 -0.7032 0.6019
Cl -1.3730 0.6169 1.7428
H -1.0162 1.6021 -1.2983
H 0.8944 1.4481 0.3102
H 2.0017 0.5454 -0.7104
H 0.6590 -1.4930 -0.4891
H 1.1065 -0.8785 1.1024
H -1.6042 -0.5678 -0.2656
H -1.2264 -1.6310 1.1008

12
SCCCCl conformer 2, 0.010 eV
S -1.7502 1.3061 -0.2140
C -0.6914 0.3149 0.8763
C 0.1803 -0.6978 0.1488
C 1.1621 -0.0815 -0.8236
Cl 2.3522 0.9533 0.0250
H -2.5403 0.3027 -0.6128
H -0.0688 1.0429 1.3944
H -1.3116 -0.1779 1.6209
H 0.7280 -1.2870 0.8868
H -0.4536 -1.3880 -0.4141
H 0.6587 0.5554 -1.5448
H 1.7346 -0.8431 -1.3428

12
SCCCCl conformer 3, 0.040 eV
S 1.0404 -1.9242 -1.4142
C 0.1793 -1.0429 -0.0879
C 0.0486 0.4483 -0.3448
C -0.6690 1.1803 0.7713
Cl -2.3634 0.6287 0.9392
H 2.2208 -1.3110 -1.2700
H -0.8042 -1.5069 -0.0387
H 0.6787 -1.2344 0.8612
H 1.0448 0.8893 -0.4386
H -0.4674 0.6148 -1.2901
H -0.7138 2.2476 0.5782
H -0.1948 1.0105 1.7345

12
SCCCCl conformer 4, 0.041 eV
S -0.5010 2.5432 -0.2909
C -0.4753 0.8670 0.3971
C 0.4543 -0.0724 -0.3518
C 0.5499 -1.4438 0.2843
Cl -1.0141 -2.3133 0.2259
H -1.0644 2.2199 -1.4600
H -0.1366 0.9953 1.4258
H -1.4874 0.4733 0.4327
H 1.4574 0.3585 -0.3741
H 0.1247 -0.1748 -1.3867
H 0.8264 -1.3811 1.3337
H 1.2661 -2.0719 -0.2360